**Reaction enthalpies from bond strengths, calculated (gas phase, 298.15 K, bond dissociation enthalpies in kcal/mol, ±0.5 kcal/mol)**

CCCCCC(C)C + CCl → CCC(C)C + CCCCCl: ΔH -2.1 kcal/mol
  broken: C-C in CCCCCC(C)C 88.5, C-Cl in CCl 83.6
  formed: C-C in CCC(C)C 89.2, C-Cl in CCCCCl 85.0

N#Cc1cccnc1C(N)=O + N → NC(N)=O + N#Cc1cccnc1: ΔH -1.6 kcal/mol
  broken: C-C in N#Cc1cccnc1C(N)=O 96.8, N-H in N 107.2
  formed: C-N in NC(N)=O 96.9, C-H in N#Cc1cccnc1 108.7